# Conformers, calculated (isolated molecules, atoms numbered as in the SMILES, hydrogens last, machine-learned potential, ±0.1 kcal/mol)

## O=[N+]([O-])c1ccccc1S[C@H]1CCCC[C@@H]1/N=N/c1ccccc1

{"conformer": "1", "shape": "O1-N2-C4-C5 -37°; C8-C9-S10-C11 135°; C9-S10-C11-C12 176°; C15-C16-N17-N18 110°; N17-N18-C19-C20 15°; S10 on C11 equatorial; N17 on C16 equatorial", "delta_e_kcal_per_mol": 0.00}
{"conformer": "2", "shape": "O1-N2-C4-C5 -139°; C8-C9-S10-C11 -52°; C9-S10-C11-C12 154°; C15-C16-N17-N18 -54°; N17-N18-C19-C20 178°; S10 on C11 equatorial; N17 on C16 equatorial", "delta_e_kcal_per_mol": 1.80}
{"conformer": "3", "shape": "O1-N2-C4-C5 143°; C8-C9-S10-C11 128°; C9-S10-C11-C12 159°; C15-C16-N17-N18 -76°; N17-N18-C19-C20 -172°; S10 on C11 equatorial; N17 on C16 equatorial", "delta_e_kcal_per_mol": 1.99}
{"conformer": "4", "shape": "O1-N2-C4-C5 -57°; C8-C9-S10-C11 -95°; C9-S10-C11-C12 71°; C15-C16-N17-N18 113°; N17-N18-C19-C20 160°; S10 on C11 equatorial; N17 on C16 equatorial", "delta_e_kcal_per_mol": 2.77}

## O=[N+]([O-])c1cccn1B(O)O

{"conformer": "1", "shape": "O1-N2-C4-C5 0°; C7-N8-B9-O10 180°; N8-B9-O10-H15 0°; N8-B9-O11-H16 180°; hydrogen bond O10-H···O3 1.69 Å", "delta_e_kcal_per_mol": 0.00}
{"conformer": "2", "shape": "O1-N2-C4-C5 178°; C7-N8-B9-O10 -85°; N8-B9-O10-H15 -14°; N8-B9-O11-H16 -178°", "delta_e_kcal_per_mol": 5.69}
{"conformer": "3", "shape": "O1-N2-C4-C5 -24°; C7-N8-B9-O10 128°; N8-B9-O10-H15 172°; N8-B9-O11-H16 171°", "delta_e_kcal_per_mol": 8.51}

## O=[N+]([O-])c1ccnc(/C=N/O)c1[N+](=O)[O-]

{"conformer": "1", "shape": "O1-N2-C4-C5 -29°; N7-C8-C9-N10 164°; C9-N10-O11-H19 -179°; C8-C12-N13-O14 -74°", "delta_e_kcal_per_mol": 0.00}
{"conformer": "2", "shape": "O1-N2-C4-C5 -154°; N7-C8-C9-N10 4°; C9-N10-O11-H19 -180°; C8-C12-N13-O14 -105°", "delta_e_kcal_per_mol": 2.07}

## O=[N+]([O-])c1ccnc(/C=N\O)c1[N+](=O)[O-]

{"conformer": "1", "shape": "O1-N2-C4-C5 130°; N7-C8-C9-N10 130°; C9-N10-O11-H19 178°; C8-C12-N13-O14 -49°", "delta_e_kcal_per_mol": 0.00}
{"conformer": "2", "shape": "O1-N2-C4-C5 -154°; N7-C8-C9-N10 0°; C9-N10-O11-H19 0°; C8-C12-N13-O14 -104°; hydrogen bond O11-H···N7 1.76 Å", "delta_e_kcal_per_mol": 0.42}
{"conformer": "3", "shape": "O1-N2-C4-C5 -26°; N7-C8-C9-N10 -57°; C9-N10-O11-H19 -178°; C8-C12-N13-O14 -68°", "delta_e_kcal_per_mol": 3.08}

## O=[N+]([O-])c1ccnc(Cc2cccc(CCc3ccnnn3)c2)n1

{"conformer": "1", "shape": "O1-N2-C4-C5 166°; N7-C8-C9-C10 -78°; C8-C9-C10-C11 99°; C13-C14-C15-C16 -81°; C14-C15-C16-C17 -62°", "delta_e_kcal_per_mol": 0.00}
{"conformer": "2", "shape": "O1-N2-C4-C5 -25°; N7-C8-C9-C10 -114°; C8-C9-C10-C11 -123°; C13-C14-C15-C16 151°; C14-C15-C16-C17 -50°", "delta_e_kcal_per_mol": 2.00}
{"conformer": "3", "shape": "O1-N2-C4-C5 -163°; N7-C8-C9-C10 110°; C8-C9-C10-C11 -67°; C13-C14-C15-C16 115°; C14-C15-C16-C17 -55°", "delta_e_kcal_per_mol": 2.24}
{"conformer": "4", "shape": "O1-N2-C4-C5 -173°; N7-C8-C9-C10 85°; C8-C9-C10-C11 84°; C13-C14-C15-C16 -87°; C14-C15-C16-C17 -64°", "delta_e_kcal_per_mol": 2.31}
{"conformer": "5", "shape": "O1-N2-C4-C5 -179°; N7-C8-C9-C10 171°; C8-C9-C10-C11 95°; C13-C14-C15-C16 -102°; C14-C15-C16-C17 58°", "delta_e_kcal_per_mol": 3.07}

## O=[N+]([O-])c1ccnnc1Cc1ccccc1

{"conformer": "1", "shape": "O1-N2-C4-C5 -141°; N8-C9-C10-C11 -110°; C9-C10-C11-C12 -118°", "delta_e_kcal_per_mol": 0.00}
{"conformer": "2", "shape": "O1-N2-C4-C5 153°; N8-C9-C10-C11 -87°; C9-C10-C11-C12 -118°", "delta_e_kcal_per_mol": 0.89}
{"conformer": "3", "shape": "O1-N2-C4-C5 36°; N8-C9-C10-C11 -30°; C9-C10-C11-C12 -85°", "delta_e_kcal_per_mol": 2.99}